Calculated isomers (isolated molecules, 298.15 K):

C8H10O5 (±1 kJ/mol):

| isomer | ΔH relative to the lowest isomer listed (kJ/mol) |
| --- | --- |
| C=C[C@@H](O/C=C\C(=O)O)C(=O)OC | 14 |
| C=C[C@@H](O/C=C/C(=O)O)C(=O)OC | 0 |

C12H16N2OS (±3 kJ/mol):

| isomer | ΔH relative to the lowest isomer listed (kJ/mol) |
| --- | --- |
| C#Cc1cc([C@@H](C)C/C=N/O)c([C@H](C)N)s1 | 381 |
| C=C[C@@H](N/C=C\[S@](C)=O)c1ccc(N)cc1 | 235 |
| COc1ccc(NC(=S)NC2CCC2)cc1 | 161 |
| c1ncc(S[C@@]23CCCC[C@@H]2OCC3)cn1 | 105 |
| O=C(N[C@@H]1CC[C@H]2NCC[C@H]21)c1cccs1 | 46 |
| O=C(Nc1cc[nH]c1)[C@@H]1SC[C@H]2CCC[C@H]21 | 29 |
| O=C(Nc1ccncc1)[C@@H]1CCCC[C@@H]1S | 6 |
| CC(=O)N[C@@H](c1ccccn1)[C@H]1CCCS1 | 0 |

C11H16NOP (±1 kJ/mol):

| isomer | ΔH relative to the lowest isomer listed (kJ/mol) |
| --- | --- |
| COc1ccc([C@@H]2N[C@@H]2P(C)C)cc1 | 7 |
| COc1ccc([C@@H]2N[C@H]2P(C)C)cc1 | 0 |

C8H10F3N5OS2 (±1.2 kJ/mol):

| isomer | ΔH relative to the lowest isomer listed (kJ/mol) |
| --- | --- |
| NNc1csc(/N=C\[C@@]2(OC(F)(F)F)CCSN2)n1 | 21 |
| NNc1csc(/N=C/[C@@]2(OC(F)(F)F)CCSN2)n1 | 0 |

C9H15N5O5S (±1.3 kJ/mol):

| isomer | ΔH relative to the lowest isomer listed (kJ/mol) |
| --- | --- |
| C[C@@H](CS(N)(=O)=O)c1nnoc1OC(=O)[C@H]1CNCN1 | 17 |
| C[C@@H](CS(N)(=O)=O)c1nnoc1OC(=O)[C@@H]1CNCN1 | 0 |

C6H12BrNS (±0.8 kJ/mol):

| isomer | ΔH relative to the lowest isomer listed (kJ/mol) |
| --- | --- |
| CN[C@@H]1CC[C@]1(Br)SC | 1 |
| CN[C@@H]1CC[C@@]1(Br)SC | 0 |

C6H7F2N3O (±2 kJ/mol):

| isomer | ΔH relative to the lowest isomer listed (kJ/mol) |
| --- | --- |
| Cc1cnnc([C@@H](O)C(F)F)n1 | 98 |
| Oc1cc(CNC(F)F)cnn1 | 71 |
| CNC(=O)c1cn[nH]c1C(F)F | 3 |
| Nc1c(CO)ncnc1C(F)F | 0 |

C11H15NO3 (±1 kJ/mol):

| isomer | ΔH relative to the lowest isomer listed (kJ/mol) |
| --- | --- |
| C#C[C@@H]1CC[C@H](C(N)=O)[C@H](OC(C)=O)C1 | 6 |
| C#C[C@@H]1CC[C@@H](C(N)=O)[C@@H](OC(C)=O)C1 | 1 |
| C#C[C@@H]1CC[C@@H](C(N)=O)[C@H](OC(C)=O)C1 | 0 |
| C#C[C@@H]1CC[C@H](C(N)=O)[C@@H](OC(C)=O)C1 | 0 |